Calculated positions (Å), displacements from the relaxed shape (Å), forces (eV/Å, ±0.009) and work on the way back, half of force times distance (eV), distorted molecules. Atoms in the order of the SMILES, hydrogens last

**CC#C[C@@H]1CC[C@H](c2ccncc2)CC1**

32
positions, displacements, forces, work
C -2.129 3.556 3.011 0.067 -0.003 -0.026 -3.546 -0.373 -0.006 0.118
C -1.165 2.743 2.309 0.013 0.007 -0.080 -2.687 2.550 2.230 0.098
C -0.349 2.034 1.866 -0.018 -0.027 0.011 2.604 -2.547 -2.021 0.000
C 0.631 1.211 1.165 -0.034 -0.015 -0.019 0.899 0.889 1.387 0.035
C 0.623 1.488 -0.298 -0.035 0.020 0.032 1.581 -1.937 -1.076 0.064
C 1.706 0.657 -1.045 0.024 0.073 -0.007 -0.414 -3.209 2.910 0.132
C 1.532 -0.962 -0.801 0.023 -0.055 -0.066 -1.719 3.013 3.335 0.213
C 0.298 -1.557 -1.356 -0.008 -0.007 0.047 0.416 1.586 -2.055 0.056
C -0.497 -0.913 -2.339 0.009 -0.012 -0.011 -1.471 -0.925 0.694 0.005
C -1.641 -1.604 -2.861 -0.077 -0.018 0.058 1.954 2.358 -1.808 0.149
N -1.864 -2.897 -2.710 0.005 -0.039 -0.046 -0.918 0.736 0.057 0.018
C -1.095 -3.432 -1.820 -0.013 0.052 -0.035 1.891 -2.654 2.670 0.128
C 0.013 -2.844 -1.097 0.020 0.043 0.046 -2.444 -2.305 -1.024 0.098
C 1.481 -1.137 0.778 -0.020 -0.027 -0.009 1.502 1.945 -1.183 0.036
C 0.446 -0.246 1.404 0.007 0.016 -0.070 1.201 -0.845 2.544 0.092
H -3.234 3.138 2.821 -0.045 -0.007 -0.051 2.309 0.617 0.432 0.065
H -2.234 4.572 2.648 -0.053 -0.001 0.006 0.439 0.196 -0.260 0.013
H -2.049 3.635 4.105 -0.026 0.024 -0.005 0.423 -0.369 -0.419 0.009
H 1.596 1.496 1.645 -0.060 0.001 0.077 -0.177 -0.143 -0.649 0.020
H 0.850 2.465 -0.535 -0.017 -0.053 -0.002 0.194 2.341 -0.165 0.064
H -0.335 1.262 -0.703 0.015 -0.004 -0.007 -0.885 -0.187 -0.256 0.005
H 1.634 0.680 -2.067 -0.027 -0.084 0.046 0.110 1.036 -2.523 0.103
H 2.720 0.856 -0.674 0.038 -0.017 0.026 -0.315 0.344 -0.315 0.013
H 2.385 -1.469 -1.079 0.000 -0.039 0.053 1.800 -1.010 -1.188 0.012
H -0.283 0.117 -2.596 0.052 -0.011 0.008 -0.294 -0.172 -0.179 0.007
H -2.197 -1.121 -3.683 0.002 -0.042 -0.048 0.052 -0.075 0.723 0.016
H -1.326 -4.495 -1.590 -0.002 0.025 -0.005 0.356 0.681 -0.220 -0.009
H 0.590 -3.479 -0.440 0.005 -0.006 0.013 -0.078 0.085 0.047 0.000
H 2.486 -0.802 1.105 0.000 0.026 -0.067 -0.380 -0.328 0.151 0.009
H 1.319 -2.118 1.138 -0.041 0.043 0.102 -0.014 -1.213 -0.039 0.028
H 0.452 -0.481 2.514 -0.002 -0.049 -0.037 -0.143 0.473 -1.112 -0.009
H -0.476 -0.545 1.047 0.081 -0.003 -0.072 -2.245 -0.556 -0.683 0.066

Sum of the work: 1.652 eV. Energy above the relaxed shape: 1.694 eV

**COc1ccc(C[C@H](F)C(=O)O)cc1**

25
positions, displacements, forces, work
C -0.718 -1.128 -3.989 0.025 -0.037 0.006 1.835 3.371 3.128 0.030
O -1.418 -0.302 -2.954 0.017 0.027 0.071 -7.870 -5.567 -15.885 0.706
C -0.826 -0.059 -2.029 -0.074 -0.059 -0.131 8.425 5.917 17.056 1.603
C 0.469 -0.322 -1.643 -0.100 0.035 0.002 4.197 -1.652 -0.772 0.240
C 1.130 0.107 -0.473 -0.041 0.061 -0.019 -0.338 -0.515 -0.798 0.001
C 0.393 0.861 0.445 -0.089 0.065 -0.046 6.553 -1.960 3.731 0.441
C 1.089 1.100 1.814 -0.039 -0.089 0.024 0.718 3.873 -4.132 0.236
C 0.954 0.172 2.834 -0.022 0.044 -0.034 3.359 -5.148 2.975 0.201
F 1.558 -1.130 2.507 -0.070 -0.088 0.037 0.146 1.065 -0.374 0.059
C -0.302 -0.192 3.341 0.186 -0.011 0.199 -10.268 -0.775 -3.279 1.277
O -1.205 0.635 3.476 0.024 -0.024 -0.092 2.694 -1.595 1.379 0.012
O -0.932 -1.620 2.828 -0.047 -0.192 -0.047 -0.276 4.538 3.093 0.502
C -0.852 1.136 0.324 -0.006 -0.007 0.105 -5.142 -0.817 -6.636 0.330
C -1.404 0.725 -1.010 0.054 -0.027 -0.052 -0.908 0.942 2.414 0.100
H -0.496 -2.065 -3.641 -0.053 -0.003 -0.046 0.875 -2.067 1.488 0.054
H -1.406 -1.266 -4.664 0.034 -0.029 0.149 -3.427 -0.151 -4.031 0.356
H 0.171 -0.571 -4.290 0.033 -0.011 0.069 -0.293 -0.226 -0.217 0.011
H 1.133 -0.904 -2.317 -0.005 0.032 0.039 -0.504 0.245 0.377 -0.013
H 2.199 -0.210 -0.243 0.000 0.025 0.022 -1.689 0.509 -0.501 -0.001
H 0.689 2.047 2.157 0.010 -0.054 -0.026 -0.077 0.211 0.462 0.012
H 2.158 1.322 1.624 -0.036 -0.048 -0.031 -0.438 -0.356 0.249 -0.013
H 1.459 0.351 3.759 0.025 -0.097 -0.043 1.152 1.126 0.394 0.049
H -0.122 -1.893 2.522 0.007 0.025 -0.006 2.896 -2.116 -1.494 0.012
H -1.486 1.683 0.939 -0.080 -0.038 -0.004 -0.745 0.720 1.214 -0.014
H -2.416 0.970 -1.232 0.067 -0.049 -0.059 -0.872 0.431 0.159 0.044

Sum of the work: 6.237 eV. Energy above the relaxed shape: 6.073 eV

**FC(F)(F)COCCCl**

15
positions, displacements, forces, work
F -2.846 1.163 1.634 0.049 0.008 0.042 -1.104 -0.335 -0.797 0.045
C -1.735 0.422 1.532 0.023 -0.026 -0.058 -3.249 -0.725 5.481 0.187
F -2.035 -0.872 1.832 0.031 -0.056 -0.041 0.006 0.678 -0.216 0.014
F -1.056 0.893 2.589 -0.066 -0.018 0.014 1.383 -0.465 -0.831 0.047
C -1.220 0.529 0.249 -0.128 -0.051 0.006 5.834 4.088 -2.834 0.486
O 0.056 -0.064 0.285 -0.036 0.096 0.016 0.979 -1.513 -0.710 0.096
C 0.745 -0.119 -0.969 -0.031 -0.017 -0.003 1.144 1.778 -0.558 0.032
C 2.081 -0.954 -0.807 0.049 -0.030 -0.003 -2.560 4.083 0.423 0.125
Cl 2.846 -0.863 -2.321 -0.099 0.038 0.011 1.153 -0.107 -1.129 0.065
H -0.922 1.682 0.116 -0.017 0.038 0.050 -1.546 -2.040 -0.203 0.031
H -1.752 0.106 -0.540 0.038 -0.103 -0.027 -1.599 -0.309 -0.935 0.002
H 0.135 -0.513 -1.857 -0.022 -0.002 -0.087 0.596 0.514 1.404 0.068
H 1.164 0.958 -1.216 0.132 0.026 0.003 -1.250 -1.773 0.139 0.105
H 2.575 -0.484 0.024 -0.094 0.027 0.053 0.788 0.013 -0.018 0.037
H 1.774 -1.871 -0.566 -0.020 0.086 0.007 -0.576 -3.887 0.782 0.159

Sum of the work: 1.500 eV. Energy above the relaxed shape: 1.508 eV

**OB(O)[C@H](O)[C@@H](O)CBr**

17
positions, displacements, forces, work
O 2.320 0.579 -1.169 0.063 0.000 -0.003 -23.907 -9.279 -0.447 0.752
B 1.480 1.044 -0.174 -0.006 -0.066 0.009 -0.159 -3.253 -5.114 -0.085
O 1.984 1.884 0.576 -0.025 -0.082 -0.153 0.716 6.173 7.492 0.835
C 0.003 0.713 -0.141 0.066 -0.039 -0.005 -4.782 3.911 -1.559 0.230
O -0.609 1.284 1.096 0.052 0.018 0.032 0.748 -2.429 0.928 -0.012
C -0.355 -0.670 -0.283 -0.035 0.074 -0.030 2.883 -1.653 -7.891 -0.007
O 0.057 -1.194 0.772 -0.118 0.098 -0.187 3.815 -5.647 10.071 1.443
C -1.711 -1.003 -0.470 0.085 0.024 -0.036 -3.578 -1.564 -5.644 0.069
Br -2.074 -2.981 -0.411 0.056 -0.034 0.025 0.331 0.846 -0.030 0.005
H 3.018 0.838 -1.159 -0.149 -0.039 -0.045 23.168 8.654 0.429 1.904
H 1.331 2.257 1.319 0.017 0.011 -0.015 1.925 -1.376 -2.565 -0.028
H -0.703 1.249 -0.986 -0.136 -0.004 -0.018 2.311 -0.730 1.584 0.170
H -0.538 0.504 1.760 -0.039 -0.088 0.024 -0.127 1.944 -1.519 0.101
H 0.404 -1.129 -1.176 0.166 0.006 -0.067 -2.286 1.417 1.149 0.224
H 0.020 -2.184 0.998 0.091 0.039 0.008 -0.413 2.317 -1.460 -0.021
H -2.269 -0.669 -1.431 -0.117 -0.011 -0.040 1.530 -0.620 1.208 0.110
H -2.301 -0.623 0.234 0.086 -0.007 -0.144 -2.175 1.287 3.370 0.341

Sum of the work: 6.034 eV. Energy above the relaxed shape: 5.252 eV

**CC(=O)O[C@H](O)C(=O)CS(C)(=O)=O**

23
positions, displacements, forces, work
C 3.507 -0.384 0.189 0.000 0.000 0.000 -0.024 -0.012 -0.009 0.000
C 2.016 -0.481 0.197 0.000 0.000 0.000 0.017 0.012 -0.031 0.000
O 1.288 -0.256 -0.740 0.000 0.000 0.000 -0.006 -0.011 0.002 0.000
O 1.550 -0.850 1.403 0.000 0.000 0.000 -0.002 -0.011 0.031 0.000
C 0.131 -0.965 1.495 0.000 0.000 0.000 -0.016 0.013 -0.010 0.000
O -0.379 -2.046 0.820 0.000 0.000 0.000 0.001 0.011 0.005 0.000
C -0.536 0.377 1.146 0.000 0.000 0.000 0.024 -0.026 0.036 0.000
O 0.021 1.428 1.336 0.000 0.000 0.000 0.014 0.026 0.004 0.000
C -1.974 0.333 0.666 0.000 0.000 0.000 0.205 0.127 -0.071 0.000
S -2.174 0.164 -1.108 0.000 0.000 0.000 -1.486 -0.393 -0.061 0.000
C -1.433 1.514 -1.827 -0.210 0.033 -0.047 6.883 -2.122 1.897 0.802
O -3.558 0.399 -1.380 0.000 0.000 0.000 -0.644 -0.557 0.290 0.000
O -1.576 -1.082 -1.506 0.000 0.000 0.000 0.160 0.311 -0.006 0.000
H 3.803 0.469 0.796 0.000 0.000 0.000 0.007 0.014 0.019 0.000
H 3.940 -1.277 0.632 0.000 0.000 0.000 0.003 0.002 -0.001 0.000
H 3.855 -0.251 -0.828 0.000 0.000 0.000 0.002 0.000 -0.007 0.000
H -0.038 -1.135 2.559 0.000 0.000 0.000 -0.001 -0.004 -0.013 0.000
H -0.516 -1.823 -0.116 0.000 0.000 0.000 0.008 -0.002 0.004 0.000
H -2.514 -0.527 1.061 0.000 0.000 0.000 -0.020 -0.017 -0.058 0.000
H -2.467 1.261 0.943 0.000 0.000 0.000 -0.010 0.006 -0.002 0.000
H -1.389 1.431 -2.854 0.000 0.000 0.000 -0.640 -0.011 -2.075 0.000
H -0.177 1.315 -1.545 0.000 0.000 0.000 -3.326 0.548 -0.740 0.000
H -1.592 2.422 -1.381 0.000 0.000 0.000 -1.150 2.094 0.797 0.000

Sum of the work: 0.802 eV. Energy above the relaxed shape: 0.956 eV